# Isomers, calculated (gas phase, 298.15 K)

## C10H17NO2S (±1 kJ/mol)

isomer: enthalpy above the lowest of these (kJ/mol)
- O=C[C@]12CC[C@@H](CO)NCS[C@H]1CC2: 0
- O=C[C@]12CC[C@H](CO)NCS[C@H]1CC2: 1
- O=C[C@]12CC[C@H](CO)NCS[C@@H]1CC2: 2
- O=C[C@]12CC[C@@H](CO)NCS[C@@H]1CC2: 2

## C5H10O2SSi (±0.8 kJ/mol)

- CS/C=C/C(=O)OC[SiH3]: 0
- CS/C=C\C(=O)OC[SiH3]: 1

## C14H18F2OS (±1.2 kJ/mol)

- CCOC(F)(F)[C@H]1Cc2ccccc2[C@H](SC)C1: 0
- CCOC(F)(F)[C@H]1Cc2ccccc2[C@@H](SC)C1: 3

## C3H6N2O3 (±0.8 kJ/mol)

- NC(=O)/C(CO)=N/O: 0
- NC(=O)/C(CO)=N\O: 5

## C10H9N3S (±3 kJ/mol)

- c1cc2nc3c(nc2cn1)CSCC3: 0
- c1nnc2cc3c(cc2n1)SCCC3: 82

## C9H10N2O3 (±1 kJ/mol)

- NCO/C=C\c1ccc([N+](=O)[O-])cc1: 0
- NCO/C=C/c1ccc([N+](=O)[O-])cc1: 1

## C16H26N5O2P (±1.4 kJ/mol)

- CN(C)[C@]1(N(CC=O)c2nccnn2)CCC[C@@H](P(C)C)[C@H]1C=O: 0
- CN(C)[C@]1(N(CC=O)c2nccnn2)CCC[C@H](P(C)C)[C@@H]1C=O: 7
- CN(C)[C@]1(N(CC=O)c2nccnn2)CCC[C@H](P(C)C)[C@H]1C=O: 11
- CN(C)[C@]1(N(CC=O)c2nccnn2)CCC[C@@H](P(C)C)[C@@H]1C=O: 11

## C17H16N2OS (±4 kJ/mol)

- c1cc(OCc2cc[nH]c2)c2ncc3c(c2c1)CCCS3: 0
- O[C@H](c1ccccc1)c1nncc2c3c(sc12)CCCC3: 7